Calculated bond dissociation enthalpies (isolated molecules, 298.15 K, some bonds left out, machine-learned potential, ±2 kJ/mol):

NN1CCC(C2CC2)C1

bond: radicals formed; bond dissociation enthalpy (kJ/mol)
C-H: NN1CCC(C2[CH]C2)C1 + [H]; 455
C-H: NN1CCC([C]2CC2)C1 + [H]; 445
C-H: NN1C[CH]C(C2CC2)C1 + [H]; 409
C-C: NN1C[CH]CC1 + [CH]1CC1; 403
C-H: NN1CC[C](C2CC2)C1 + [H]; 394
C-H: NN1[CH]CC(C2CC2)C1 + [H]; 382
C-H: NN1[CH]C(C2CC2)CC1 + [H]; 381
N-H: [NH]N1CCC(C2CC2)C1 + [H]; 335
N-N: [NH2] + C1CC(C2CC2)C[N]1; 253

CC#CCC(C)N=O

C-C: [CH3] + [C]#CCC(C)N=O; 526
C-H: [CH2]C(CC#CC)N=O + [H]; 419
C-H: [CH2]C#CCC(C)N=O + [H]; 380
C-H: CC#C[CH]C(C)N=O + [H]; 367
C-H: CC#CC[C](C)N=O + [H]; 287
C-C: CC#CC[CH]N=O + [CH3]; 254
C-C: [CH2]C#CC + C[CH]N=O; 199
C-N: CC#CC[CH]C + [N]=O; 170

O=C(OCS)C(O)CO

O-H: [O]C(CO)C(=O)OCS + [H]; 458
O-H: [O]CC(O)C(=O)OCS + [H]; 444
C-O: O=[C]C(O)CO + [O]CS; 417
C-H: O=C(OCS)C(O)[CH]O + [H]; 402
C-H: O=C(O[CH]S)C(O)CO + [H]; 400
C-O: [CH2]C(O)C(=O)OCS + [OH]; 399
C-O: O=C([CH]CO)OCS + [OH]; 376
C-C: O=[C]OCS + O[CH]CO; 372
C-H: O=C(OCS)[C](O)CO + [H]; 361
S-H: O=C(OC[S])C(O)CO + [H]; 360
C-O: [O]C(=O)C(O)CO + [CH2]S; 354
C-S: [CH2]OC(=O)C(O)CO + [SH]; 306
C-C: O=C([CH]O)OCS + [CH2]O; 304